# Reaction thermochemistry (calculated, isolated molecules, 298.15 K, ±2 kJ/mol)

reaction: type | reaction enthalpy (kJ/mol) | ΔG (kJ/mol)
- O=CC=CC[SiH3] + O ⇌ O=CC(O)CC[SiH3]: addition of water to the C=C bond | -27 | 21